Calculated dissociation curves (gas phase, molecules kept rigid in the shapes that they have in contact, zero with the same shapes far apart, ±0.004 eV)

tetrahydrofuran (C1CCOC1) and ethylene glycol (OCCO), O···H

{"distance_angstrom": 1.43, "interaction_energy_ev": -0.110}
{"distance_angstrom": 1.63, "interaction_energy_ev": -0.357}
{"distance_angstrom": 1.83, "interaction_energy_ev": -0.410}
{"distance_angstrom": 2.03, "interaction_energy_ev": -0.383}
{"distance_angstrom": 2.23, "interaction_energy_ev": -0.329}
{"distance_angstrom": 2.53, "interaction_energy_ev": -0.246}
{"distance_angstrom": 2.83, "interaction_energy_ev": -0.179}
{"distance_angstrom": 3.33, "interaction_energy_ev": -0.106}
{"distance_angstrom": 3.83, "interaction_energy_ev": -0.065}
{"distance_angstrom": 4.83, "interaction_energy_ev": -0.028}
{"distance_angstrom": 5.83, "interaction_energy_ev": -0.014}
{"distance_angstrom": 7.83, "interaction_energy_ev": -0.005}

fluoride ([F-]) and aniline (Nc1ccccc1), F···H

{"distance_angstrom": 0.86, "interaction_energy_ev": -0.263}
{"distance_angstrom": 1.06, "interaction_energy_ev": -1.749}
{"distance_angstrom": 1.26, "interaction_energy_ev": -2.007}
{"distance_angstrom": 1.46, "interaction_energy_ev": -1.890}
{"distance_angstrom": 1.66, "interaction_energy_ev": -1.666}
{"distance_angstrom": 1.96, "interaction_energy_ev": -1.319}
{"distance_angstrom": 2.26, "interaction_energy_ev": -1.033}
{"distance_angstrom": 2.76, "interaction_energy_ev": -0.703}
{"distance_angstrom": 3.26, "interaction_energy_ev": -0.499}
{"distance_angstrom": 4.26, "interaction_energy_ev": -0.281}
{"distance_angstrom": 5.26, "interaction_energy_ev": -0.169}
{"distance_angstrom": 7.26, "interaction_energy_ev": -0.078}

C=C/C=C/P and pyrrole (c1cc[nH]c1), P···N

{"distance_angstrom": 3.12, "interaction_energy_ev": -0.121}
{"distance_angstrom": 3.32, "interaction_energy_ev": -0.208}
{"distance_angstrom": 3.52, "interaction_energy_ev": -0.228}
{"distance_angstrom": 3.72, "interaction_energy_ev": -0.217}
{"distance_angstrom": 3.92, "interaction_energy_ev": -0.192}
{"distance_angstrom": 4.22, "interaction_energy_ev": -0.151}
{"distance_angstrom": 4.52, "interaction_energy_ev": -0.116}
{"distance_angstrom": 5.02, "interaction_energy_ev": -0.073}
{"distance_angstrom": 5.52, "interaction_energy_ev": -0.046}
{"distance_angstrom": 6.52, "interaction_energy_ev": -0.020}
{"distance_angstrom": 7.52, "interaction_energy_ev": -0.011}
{"distance_angstrom": 9.52, "interaction_energy_ev": -0.004}